Calculated enthalpies of isomers of C16H26N2O3 (isolated molecules, 298.15 K, from a machine-learned potential, ±1.3 kJ/mol):

isomer                                        ΔH relative to the lowest isomer listed (kJ/mol)
CCOc1oc(/N=C\[C@@H](C)[C@H]2CCCCN2)c(C)c1OC   0.0
CCOc1oc(/N=C\[C@@H](C)[C@@H]2CCCCN2)c(C)c1OC  10.0
CCOc1oc(/N=C/[C@@H](C)[C@@H]2CCCCN2)c(C)c1OC  0.3